Bond strengths of NCN(C(=O)c1nc[nH]n1)c1ccc(NO)c(NO)c1, calculated (isolated molecules, 298.15 K, from a machine-learned potential, ±3 kJ/mol)

bond: radicals formed | bond dissociation enthalpy (kJ/mol)
C-H: NCN(C(=O)c1n[c][nH]n1)c1ccc(NO)c(NO)c1 + [H] | 495
C-H: NCN(C(=O)c1nc[nH]n1)c1[c]c(NO)c(NO)cc1 + [H] | 484
C-H: NCN(C(=O)c1nc[nH]n1)c1[c]cc(NO)c(NO)c1 + [H] | 479
C-H: NCN(C(=O)c1nc[nH]n1)c1c[c]c(NO)c(NO)c1 + [H] | 479
N-H: NCN(C(=O)C1=N[N]C=N1)c1ccc(NO)c(NO)c1 + [H] | 446
C-N: NC[N]C(=O)c1nc[nH]n1 + ONc1c[c]ccc1NO | 446
N-H: [NH]CN(C(=O)c1nc[nH]n1)c1ccc(NO)c(NO)c1 + [H] | 434
C-C: NCN([C]=O)c1ccc(NO)c(NO)c1 + [c]1nc[nH]n1 | 433
C-H: N[CH]N(C(=O)c1nc[nH]n1)c1ccc(NO)c(NO)c1 + [H] | 384
C-N: NCN(C(=O)c1nc[nH]n1)c1cc[c]c(NO)c1 + [NH]O | 360
C-N: NCN(C(=O)c1nc[nH]n1)c1c[c]c(NO)cc1 + [NH]O | 360
C-N: [NH2] + [CH2]N(C(=O)c1nc[nH]n1)c1ccc(NO)c(NO)c1 | 349
C-N: NC[N]c1ccc(NO)c(NO)c1 + O=[C]c1nc[nH]n1 | 347
C-N: [CH2]N + O=C([N]c1ccc(NO)c(NO)c1)c1nc[nH]n1 | 308
O-H: NCN(C(=O)c1nc[nH]n1)c1ccc(N[O])c(NO)c1 + [H] | 307
N-H: NCN(C(=O)c1nc[nH]n1)c1ccc(NO)c([N]O)c1 + [H] | 307
O-H: NCN(C(=O)c1nc[nH]n1)c1ccc(NO)c(N[O])c1 + [H] | 304
N-H: NCN(C(=O)c1nc[nH]n1)c1ccc([N]O)c(NO)c1 + [H] | 303
N-O: [NH]c1cc(N(CN)C(=O)c2nc[nH]n2)ccc1NO + [OH] | 191
N-O: [NH]c1ccc(N(CN)C(=O)c2nc[nH]n2)cc1NO + [OH] | 190